## Conformers of C1C[C@H]2CC[C@@H]3SCC[C@]23CS1 (calculated, isolated molecules, atoms numbered as in the SMILES, hydrogens last, machine-learned potential, ±0.004 eV)

{"conformer": "1", "shape": "C4 on C3 axial; C9 on C10 axial; C6 on C10 equatorial", "delta_e_ev": 0.000}
{"conformer": "2", "shape": "C4 on C3 equatorial; C9 on C10 equatorial; C6 on C10 axial", "delta_e_ev": 0.015}
{"conformer": "3", "shape": "differs in other angles", "delta_e_ev": 0.047}
{"conformer": "4", "shape": "differs in other angles", "delta_e_ev": 0.053}
{"conformer": "5", "shape": "differs in other angles", "delta_e_ev": 0.080}